# Computed conformers (isolated molecules, atoms numbered as in the SMILES, hydrogens last, machine-learned potential, ±0.1 kcal/mol)

## CO[C@@H]1CCCO[C@H]2NCS[C@@H]21

conformer: shape | relative energy (kcal/mol)
- 1: C1-O2-C3-C4 -74° | 0.00
- 2: C1-O2-C3-C4 -89° | 0.05
- 3: C1-O2-C3-C4 -131° | 0.78
- 4: C1-O2-C3-C4 -92° | 2.65
- 5: C1-O2-C3-C4 72° | 3.26

## CO[C@@H]1CCCOC[C@@H]1NC[C@H]1CCC[C@@]1(Cl)C(=O)OCN

- 1: C1-O2-C3-C4 -67°; C8-C9-N10-C11 66°; C9-N10-C11-C12 170°; N10-C11-C12-C13 -61°; C15-C16-C18-O19 3° | 0.00
- 2: C1-O2-C3-C4 -156°; C8-C9-N10-C11 74°; C9-N10-C11-C12 -179°; N10-C11-C12-C13 71°; C15-C16-C18-O19 -1° | 2.56
- 3: C1-O2-C3-C4 -68°; C8-C9-N10-C11 170°; C9-N10-C11-C12 -175°; N10-C11-C12-C13 67°; C15-C16-C18-O19 17° | 3.80
- 4: C1-O2-C3-C4 -72°; C8-C9-N10-C11 164°; C9-N10-C11-C12 -151°; N10-C11-C12-C13 -87°; C15-C16-C18-O19 -24° | 3.80
- 5: C1-O2-C3-C4 -87°; C8-C9-N10-C11 -60°; C9-N10-C11-C12 170°; N10-C11-C12-C13 60°; C15-C16-C18-O19 -150°; hydrogen bond N22-H···O2 2.23 Å | 4.07

## CO[C@@H]1CCCOC[C@H]1NC[C@@H]1CCC[C@]1(Cl)C(=O)OCN

- 1: C1-O2-C3-C4 -153°; C8-C9-N10-C11 -57°; C9-N10-C11-C12 -171°; N10-C11-C12-C13 61°; C15-C16-C18-O19 -8°; hydrogen bond N10-H···O19 2.29 Å | 0.00
- 2: C1-O2-C3-C4 -85°; C8-C9-N10-C11 -148°; C9-N10-C11-C12 -169°; N10-C11-C12-C13 -72°; C15-C16-C18-O19 2°; hydrogen bond N22-H···O2 2.18 Å | 1.20
- 3: C1-O2-C3-C4 -91°; C8-C9-N10-C11 -71°; C9-N10-C11-C12 -170°; N10-C11-C12-C13 -152°; C15-C16-C18-O19 -175°; hydrogen bond N10-H···O2 2.10 Å; hydrogen bond N10-H···O19 2.15 Å; hydrogen bond N22-H···O2 2.08 Å | 2.01
- 4: C1-O2-C3-C4 -77°; C8-C9-N10-C11 67°; C9-N10-C11-C12 -176°; N10-C11-C12-C13 160°; C15-C16-C18-O19 -173° | 2.36
- 5: C1-O2-C3-C4 -88°; C8-C9-N10-C11 -65°; C9-N10-C11-C12 -62°; N10-C11-C12-C13 -73°; C15-C16-C18-O19 8° | 2.66

## CO[C@@H]1CCCS1

- 1: C1-O2-C3-C4 -177° | 0.00
- 2: C1-O2-C3-C4 -173° | 1.57
- 3: C1-O2-C3-C4 56° | 2.99
- 4: C1-O2-C3-C4 -85° | 2.99
- 5: C1-O2-C3-C4 58° | 3.74

17
CO[C@@H]1CCCS1 conformer 1, 0.00 kcal/mol
C -1.78 0.44 -1.85
O -0.81 0.86 -0.91
C -0.79 0.05 0.25
C 0.21 0.66 1.21
C 1.58 0.22 0.70
C 1.50 -1.29 0.51
S -0.20 -1.65 -0.06
H -1.73 1.13 -2.68
H -1.56 -0.57 -2.21
H -2.78 0.45 -1.42
H -1.80 -0.03 0.66
H 0.09 1.74 1.23
H 0.03 0.26 2.21
H 1.78 0.71 -0.25
H 2.38 0.48 1.39
H 1.67 -1.82 1.44
H 2.21 -1.65 -0.23

17
CO[C@@H]1CCCS1 conformer 2, 1.57 kcal/mol
C 0.03 -1.17 -2.48
O 0.66 -0.40 -1.48
C -0.26 0.19 -0.60
C 0.52 1.13 0.32
C 0.01 1.00 1.75
C -0.21 -0.49 1.97
S -1.12 -1.02 0.49
H 0.81 -1.53 -3.14
H -0.49 -2.02 -2.04
H -0.68 -0.57 -3.05
H -1.04 0.69 -1.17
H 0.47 2.16 -0.05
H 1.56 0.81 0.27
H -0.93 1.53 1.87
H 0.73 1.41 2.46
H 0.74 -1.02 2.04
H -0.81 -0.71 2.84

17
CO[C@@H]1CCCS1 conformer 3, 2.99 kcal/mol
C -0.49 1.35 1.62
O -0.90 1.75 0.33
C -0.48 0.94 -0.74
C -0.88 -0.54 -0.64
C 0.29 -1.34 -0.07
C 1.53 -0.86 -0.81
S 1.34 0.94 -0.99
H -0.97 0.42 1.93
H 0.59 1.24 1.67
H -0.80 2.15 2.29
H -0.94 1.40 -1.61
H -1.10 -0.90 -1.65
H -1.79 -0.63 -0.05
H 0.15 -2.41 -0.21
H 0.40 -1.15 0.99
H 1.60 -1.31 -1.79
H 2.45 -1.06 -0.26

17
CO[C@@H]1CCCS1 conformer 4, 2.99 kcal/mol
C -0.22 0.02 2.56
O -0.23 -0.74 1.37
C 0.71 -0.27 0.43
C 0.15 0.88 -0.41
C -0.74 0.24 -1.46
C 0.10 -0.86 -2.10
S 1.09 -1.59 -0.75
H 0.76 -0.02 3.04
H -0.48 1.07 2.38
H -0.96 -0.41 3.23
H 1.63 0.01 0.95
H 0.98 1.41 -0.89
H -0.38 1.59 0.22
H -1.09 0.95 -2.20
H -1.61 -0.21 -0.97
H 0.78 -0.45 -2.85
H -0.50 -1.64 -2.56

## CO[C@@H]1CCCSCC1

- 1: C1-O2-C3-C4 -63° | 0.00
- 2: C1-O2-C3-C4 -79° | 0.03
- 3: C1-O2-C3-C4 -154° | 1.03
- 4: C1-O2-C3-C4 -159° | 1.08
- 5: C1-O2-C3-C4 -169° | 1.22

## CO[C@@H]1CCCSCNC1

- 1: C1-O2-C3-C4 -161° | 0.00
- 2: C1-O2-C3-C4 -165° | 1.98
- 3: C1-O2-C3-C4 -73° | 2.80
- 4: C1-O2-C3-C4 -166° | 3.03
- 5: C1-O2-C3-C4 -161° | 3.53